Deprotonation enthalpies, calculated (isolated molecules, 298.15 K, ±0.6 kcal/mol):

CCCC=Cc1cccc(C(C)=O)c1:

| ion formed | atom | deprotonation enthalpy (kcal/mol) |
| --- | --- | --- |
| [CH2-]C(=O)c1cccc(C=CCCC)c1 | C | 361.7 |

C=Cc1cc(NC)cc(CN)c1C(F)(F)F:

| ion formed | atom | deprotonation enthalpy (kcal/mol) |
| --- | --- | --- |
| C=Cc1cc([N-]C)cc(CN)c1C(F)(F)F | N | 350.4 |
| C=Cc1cc(NC)cc(C[NH-])c1C(F)(F)F | N | 385.8 |

CC(C)(C=O)CN:

| ion formed | atom | deprotonation enthalpy (kcal/mol) |
| --- | --- | --- |
| CC(C)(C=O)C[NH-] | N | 384.9 |